Computed dissociation curves (isolated molecules, molecules kept rigid in the shapes that they have in contact, zero with the same shapes far apart, machine-learned potential, ±0.1 kcal/mol)

**CCC1CC1 and c1cc[nH]c1, C···H**

distance (Å): interaction energy (kcal/mol)
- 1.99: -1.6
- 2.19: -3.3
- 2.39: -3.7
- 2.59: -3.5
- 2.79: -3.0
- 3.09: -2.3
- 3.39: -1.7
- 3.89: -1.0
- 4.39: -0.6
- 5.39: -0.2
- 6.39: -0.1
- 8.39: 0.0

**C=C[C@@H](O)C#N and FC(F)F, N···C**

- 2.87: -3.0
- 3.07: -5.0
- 3.27: -5.5
- 3.47: -5.2
- 3.67: -4.7
- 3.97: -3.7
- 4.27: -2.8
- 4.77: -1.7
- 5.27: -1.0
- 6.27: -0.4
- 7.27: -0.2
- 9.27: -0.1

**N[C@@H](O)CCO and Fc1ccccc1, O···C**

- 2.99: -2.1
- 3.19: -3.8
- 3.39: -4.2
- 3.59: -4.0
- 3.79: -3.5
- 4.09: -2.8
- 4.39: -2.1
- 4.89: -1.3
- 5.39: -0.8
- 6.39: -0.4
- 7.39: -0.2
- 9.39: -0.1

**[Cl-] and C=CC=O, Cl···H**

- 2.01: -11.3
- 2.21: -14.2
- 2.41: -14.8
- 2.61: -14.4
- 2.81: -13.4
- 3.11: -11.7
- 3.41: -9.9
- 3.91: -7.4
- 4.41: -5.6
- 5.41: -3.3
- 6.41: -2.0
- 8.41: -1.0

**SCCCBr and c1ccoc1, Br···C**

- 3.39: -2.3
- 3.59: -4.1
- 3.79: -4.5
- 3.99: -4.3
- 4.19: -3.8
- 4.49: -3.0
- 4.79: -2.3
- 5.29: -1.5
- 5.79: -1.0
- 6.79: -0.4
- 7.79: -0.2
- 9.79: -0.1

**C[P@@H]SC and Oc1ccccc1, S···H**

- 1.97: -3.7
- 2.17: -6.6
- 2.37: -7.2
- 2.57: -6.9
- 2.77: -6.0
- 3.07: -4.7
- 3.37: -3.5
- 3.87: -2.1
- 4.37: -1.3
- 5.37: -0.5
- 6.37: -0.2
- 8.37: -0.1